## Deprotonation enthalpies of CC(CO)OP(=O)(O)O (computed, gas phase, 298.15 K, ±2 kJ/mol)

ion formed: atom | deprotonation enthalpy (kJ/mol)
CC(CO)OP(=O)([O-])O: O | 1351.6